## Proton affinities, calculated (isolated molecules, 298.15 K, ±1.9 kJ/mol)

### cyanomethylcyclobutane (N#CCC1CCC1)

| ion formed | atom | proton affinity (kJ/mol) |
| --- | --- | --- |
| [NH+]#CCC1CCC1 | N | 804 |

### C=CCc1ncon1

| ion formed | atom | proton affinity (kJ/mol) |
| --- | --- | --- |
| C=CCc1noc[nH+]1 | N | 850 |
| C=CCc1nco[nH+]1 | N | 834 |

### Cc1cnc(C)nc1

| ion formed | atom | proton affinity (kJ/mol) |
| --- | --- | --- |
| Cc1cnc(C)[nH+]c1 | N | 925 |

### C=CNC(=S)NP(C)C

| ion formed | atom | proton affinity (kJ/mol) |
| --- | --- | --- |
| C=CNC(=S)N[PH+](C)C | P | 940 |
| C=CNC(=[SH+])NP(C)C | S | 925 |

### CSCC=CCC#N

| ion formed | atom | proton affinity (kJ/mol) |
| --- | --- | --- |
| C[SH+]CC=CCC#N | S | 829 |
| CSCC=CCC#[NH+] | N | 794 |

### N=C=NC[N+](=O)[O-]

| ion formed | atom | proton affinity (kJ/mol) |
| --- | --- | --- |
| [NH2+]=C=NC[N+](=O)[O-] | N | 815 |
| N=C=[NH+]C[N+](=O)[O-] | N | 795 |

### O=C(O)CC#CCF

| ion formed | atom | proton affinity (kJ/mol) |
| --- | --- | --- |
| OC(=[OH+])CC#CCF | O | 805 |
| O=C([OH2+])CC#CCF | O | 722 |

### N#CC=NN

| ion formed | atom | proton affinity (kJ/mol) |
| --- | --- | --- |
| [NH+]#CC=NN | N | 804 |
| N#CC=[NH+]N | N | 791 |
| N#CC=N[NH3+] | N | 782 |